Distorted molecules: computed positions (Å) and forces (eV/Å, ±0.009); atoms in the order of the SMILES, hydrogens last

CC#C[C@H]1CC[C@H](C(F)(F)F)CC1

Energy above the relaxed shape: 8.80 eV

atom,x (Å),y (Å),z (Å),Fx (eV/Å),Fy (eV/Å),Fz (eV/Å)
C1,0.76,-4.60,-1.17,0.52,-0.44,4.64
C2,0.33,-3.28,-0.59,4.08,-10.78,-5.04
C3,0.03,-2.31,-0.11,-2.93,13.05,3.69
C4,-0.29,-0.71,0.16,-0.25,-9.21,3.35
C5,1.02,-0.17,0.95,-6.97,7.59,-8.96
C6,0.49,1.29,1.36,8.61,-2.70,-1.21
C7,-0.04,2.01,0.23,3.54,2.03,0.53
C8,-0.15,3.52,0.85,-6.77,1.17,-6.46
F9,0.77,4.32,1.20,1.29,-1.02,1.69
F10,-0.65,4.41,-0.42,0.98,-2.13,1.77
F11,-1.33,3.62,1.54,2.29,-0.27,0.59
C12,-1.10,1.20,-0.41,-9.54,10.92,0.67
C13,-0.94,-0.01,-1.02,1.40,-2.72,-1.68
H14,0.27,-5.38,-0.40,1.88,1.24,-1.33
H15,0.14,-4.79,-1.94,-1.34,-0.49,-3.25
H16,1.89,-4.75,-1.37,-2.09,0.29,0.48
H17,-1.08,-1.15,1.08,1.41,2.63,-2.45
H18,1.25,-0.77,1.60,2.28,-6.05,7.14
H19,1.74,-0.11,0.17,0.88,0.36,-0.17
H20,1.56,1.64,1.71,-2.27,0.60,-0.13
H21,-0.15,1.28,2.08,-3.49,-0.47,4.58
H22,0.85,2.08,-0.42,-0.36,0.37,-0.63
H23,-1.67,1.96,-1.25,1.78,-1.49,1.83
H24,-2.17,1.28,0.31,3.19,-0.71,-1.28
H25,-0.25,0.25,-1.86,0.14,-1.24,0.34
H26,-1.93,-0.29,-1.52,1.72,-0.52,1.30

Bond to hydrogen, length, relaxed length, force on H away from its neighbour:
C1–H14 1.20 1.09 -2.43
C1–H15 1.01 1.09 3.40
C1–H16 1.16 1.09 -2.16
C4–H17 1.29 1.10 -3.51
C5–H18 0.91 1.08 9.62
C5–H19 1.06 1.09 0.74
C6–H20 1.18 1.09 -1.92
C6–H21 0.96 1.09 5.75
C7–H22 1.10 1.10 0.10
C12–H23 1.27 1.09 -2.91
C12–H24 1.29 1.09 -3.40
C13–H25 1.12 1.09 -0.46
C13–H26 1.14 1.09 -1.93

O=[N+]([O-])[C@@H]1CCC=C[C@@H]1c1cccs1

Energy above the relaxed shape: 0.37 eV

atom,x (Å),y (Å),z (Å),Fx (eV/Å),Fy (eV/Å),Fz (eV/Å)
O1,-0.80,1.61,2.46,-0.28,-1.06,-0.72
N2,-1.18,0.63,1.78,-0.13,1.32,0.94
O3,-1.55,-0.43,2.24,0.14,0.01,-0.14
C4,-1.17,0.83,0.31,1.04,-0.55,-0.89
C5,-1.87,-0.28,-0.46,-0.35,0.00,0.56
C6,-1.93,0.08,-1.93,-0.49,-0.58,0.16
C7,-0.62,0.60,-2.41,-2.09,-0.63,-3.19
C8,0.36,0.98,-1.66,1.03,0.31,2.07
C9,0.33,0.95,-0.14,-1.04,0.19,-1.00
C10,1.22,-0.10,0.40,0.68,-1.04,0.23
C11,1.91,-0.11,1.59,-1.10,3.05,1.43
C12,2.62,-1.26,1.86,0.48,-1.16,0.10
C13,2.49,-2.18,0.86,0.91,-1.26,-0.23
S14,1.52,-1.59,-0.42,-0.15,0.06,0.01
H15,-1.63,1.79,0.08,-0.11,0.01,0.39
H16,-2.87,-0.44,-0.04,-0.06,0.12,-0.10
H17,-1.37,-1.24,-0.30,0.30,0.06,-0.02
H18,-2.73,0.82,-2.09,0.20,0.05,-0.09
H19,-2.25,-0.81,-2.51,0.32,0.50,0.21
H20,-0.53,0.66,-3.54,0.08,-0.02,1.40
H21,1.26,1.30,-2.12,0.92,0.38,-0.21
H22,0.69,1.90,0.21,0.15,0.47,0.30
H23,1.81,0.77,2.32,0.26,-1.41,-1.24
H24,3.19,-1.42,2.76,-0.01,-0.03,-0.11
H25,2.99,-3.18,0.76,-0.70,1.22,0.16

Bond to hydrogen, length, relaxed length, force on H away from its neighbour:
C4–H15 1.09 1.09 -0.03
C5–H16 1.10 1.08 0.00
C5–H17 1.09 1.08 0.08
C6–H18 1.10 1.09 -0.10
C6–H19 1.11 1.09 -0.60
C7–H20 1.14 1.09 -1.39
C8–H21 1.06 1.08 0.99
C9–H22 1.07 1.09 0.56
C11–H23 1.15 1.08 -1.89
C12–H24 1.08 1.08 -0.09
C13–H25 1.12 1.08 -1.41